Reaction enthalpies from bond strengths (computed, gas phase, 298.15 K, bond dissociation enthalpies in kJ/mol, ±2 kJ/mol)

O=CCC(=O)ON=Cc1ccc([N+](=O)[O-])cc1 + N -> NCC=O + O=CON=Cc1ccc([N+](=O)[O-])cc1: ΔH 51 kJ/mol
  broken: C-C in O=CCC(=O)ON=Cc1ccc([N+](=O)[O-])cc1 347, N-H in N 449
  formed: C-N in NCC=O 332, C-H in O=CON=Cc1ccc([N+](=O)[O-])cc1 413

CC(C)(C)CC(=O)OO + S -> CC(C)(C)S + CC(=O)OO: ΔH 12 kJ/mol
  broken: C-C in CC(C)(C)CC(=O)OO 351, S-H in S 380
  formed: C-S in CC(C)(C)S 305, C-H in CC(=O)OO 414